# Isomers (computed, gas phase, 298.15 K)

## C5H11BO5 (±0.9 kJ/mol)

isomer: ΔH relative to the lowest isomer listed (kJ/mol)
CO[C@H]1C[C@H](O)O[C@H]1B(O)O: 0
CO[C@H]1C[C@@H](O)O[C@@H]1B(O)O: 0
CO[C@H]1C[C@@H](O)O[C@H]1B(O)O: 6
CO[C@H]1C[C@H](O)O[C@@H]1B(O)O: 11

## C14H21N3O4 (±4 kJ/mol)

COC(=O)c1ccc(O)c(NCC[C@H]2CN[C@@H](OC)C2)n1: 0
CN(C(=O)c1cc(O)oc1CN)[C@]12CC[C@H](CO)N[C@H]1C2: 120